Computed tautomers (isolated molecules, 298.15 K, ±0.5 kcal/mol)

| tautomer A | tautomer B | ΔH (A to B) (kcal/mol) | ΔG (A to B) (kcal/mol) |
| --- | --- | --- | --- |
| N=C(O)c1cncc(C(=N)O)c1 | NC(=O)c1cncc(C(N)=O)c1 | -23.4 | -24.0 |
| N=C(O)c1cncc(C(N)=O)c1 | NC(=O)c1cncc(C(N)=O)c1 | -11.6 | -12.0 |
| N=C(O)c1cncc(C=O)c1 | NC(=O)c1cncc(C=O)c1 | -11.5 | -11.9 |
| N=C(O)c1cncc(CO)c1 | NC(=O)c1cncc(CO)c1 | -11.5 | -11.8 |
| N=C(O)c1cncc(Cc2ccccc2)c1 | NC(=O)c1cncc(Cc2ccccc2)c1 | -11.6 | -11.9 |
| N=C(O)c1cncc(Cl)c1 | NC(=O)c1cncc(Cl)c1 | -11.7 | -12.0 |
| N=C(O)c1cncc(N)c1 | NC(=O)c1cncc(N)c1 | -11.8 | -12.2 |
| NC(=O)C1=CN=CC(=S)C1 | NC(=O)c1cncc(S)c1 | -26.6 | -26.5 |
| N=C(O)c1cncc(S)c1 | NC(=O)c1cncc(S)c1 | -11.6 | -11.9 |
| N=C(O)C1=CN=CC(=S)C1 | NC(=O)c1cncc(S)c1 | -37.8 | -38.2 |
| NCC1=CN=CC(=O)C1 | NCc1cncc(O)c1 | -19.4 | -18.8 |
| N=C1C=NC=C(S)C1 | Nc1cncc(S)c1 | -26.8 | -26.6 |
| N=C1CN=CC(=S)C1 | Nc1cncc(S)c1 | -28.7 | -29.0 |
| N=C1C=C(S)C=NC1 | Nc1cncc(S)c1 | -25.1 | -24.9 |
| N=C1C=NCC(S)=C1 | Nc1cncc(S)c1 | -22.4 | -22.0 |
| O=C1C=NC=C(C(=O)O)C1 | O=C(O)c1cncc(O)c1 | -20.5 | -19.8 |
| O=CC1=CN=CC(=O)C1 | O=Cc1cncc(O)c1 | -19.6 | -18.8 |
| O=C1C=NC=C(CO)C1 | OCc1cncc(O)c1 | -19.5 | -18.9 |